**Geometry (calculated, isolated molecules, Å, at the energy minimum)**

14
C5H7ClO
Cl 2.310 -0.540 -2.525
O 1.064 0.322 2.051
H 0.112 -0.820 -3.298
C -0.202 -0.300 2.043
H -2.116 -0.168 1.063
C 0.592 -0.054 -2.697
H -0.113 -1.372 1.849
H 0.589 0.885 -3.241
C -0.588 0.205 -0.330
H -0.614 -0.164 3.040
C -0.048 0.083 -1.402
H 1.448 0.217 1.176
H -1.290 1.379 1.256
C -1.144 0.326 1.016

Structure: OCCC#CCCl

36
C7H14BN7O6S
C -0.150 1.330 -1.936
H 0.549 -0.558 -1.267
H -0.836 3.583 -3.152
O -0.310 -0.454 2.635
N -0.476 -2.842 4.268
N -0.414 2.693 -1.454
H 2.021 3.376 -2.760
O 2.175 -1.142 0.676
O 1.058 0.936 0.066
C 1.113 2.960 -3.194
H -1.410 1.563 1.153
H 1.952 1.086 -2.462
C -0.735 -2.760 2.939
H 0.231 2.887 -0.695
N -0.956 -4.713 3.453
H 0.850 0.867 -3.822
H 1.099 3.208 -4.253
C 0.138 0.340 -0.811
C 1.032 1.448 -2.920
O 2.860 0.952 1.502
H -1.128 -5.704 3.415
H -2.360 1.568 -0.346
N -0.045 3.572 -2.520
N -1.084 -0.076 -0.130
S -1.221 -1.586 0.417
H -2.783 0.450 0.962
O -2.594 -1.955 0.473
H 1.520 -1.647 0.183
O -0.257 -2.393 -0.276
H -1.039 0.980 -2.464
N -0.623 -4.096 4.581
C -1.965 0.947 0.451
H 3.487 0.399 1.969
C -0.672 -1.499 2.176
B 2.014 0.210 0.743
N -1.042 -3.934 2.401

Structure: CN([C@H](OB(O)O)[C@@H]1CCNN1)S(=O)(=O)C(=O)c1nn[nH]n1

16
C6H7NO2
C 0.630 -0.397 1.612
C 0.701 0.021 -0.820
C 1.701 2.480 -0.617
C -0.200 -0.248 0.395
H -0.694 1.625 0.495
H -2.426 -0.685 -0.786
N 1.280 -0.544 2.558
O -1.151 0.779 0.566
H 2.100 3.460 -0.524
O -1.840 -1.434 -0.928
H 1.485 -0.734 -0.866
H 0.080 -0.074 -1.710
C -1.015 -1.530 0.204
H -0.343 -2.372 0.050
C 1.283 1.357 -0.744
H -1.591 -1.703 1.115

Structure: C#CC[C@](O)(C#N)CO